Electron affinities of radicals, computed (gas phase, 298.15 K, machine-learned potential, ±0.02 eV)

radical: anion; electron affinity (eV)
- CCOc1nnc([N+](=O)[O-])c(OC2CCC[N]CC2)n1: CCOc1nnc([N+](=O)[O-])c(OC2CCC[N-]CC2)n1; 1.232
- [C]#CCN(C)C=O: [C-]#CCN(C)C=O; 3.408
- COC[N]C(=O)NCC(C)(C)C: COC[N-]C(=O)NCC(C)(C)C; 2.668
- COCNC(=O)[N]CC(C)(C)C: COCNC(=O)[N-]CC(C)(C)C; 2.700
- [CH2]C(=O)Nc1ccncc1C(C)(C)C: [CH2-]C(=O)Nc1ccncc1C(C)(C)C; 2.225
- CC(=O)[N]c1ccncc1C(C)(C)C: CC(=O)[N-]c1ccncc1C(C)(C)C; 3.137
- C=C[C](N)C(=O)NCC1CC1: C=C[C-](N)C(=O)NCC1CC1; 1.363
- C=CC([NH])C(=O)NCC1CC1: C=CC([NH-])C(=O)NCC1CC1; 1.698
- C=CC(N)C(=O)[N]CC1CC1: C=CC(N)C(=O)[N-]CC1CC1; 2.990